**Conformers, computed (gas phase, atoms numbered as in the SMILES, hydrogens last, machine-learned potential, ±0.4 kJ/mol)**

CS[C@@H]1CCC[C@H]1S

| conformer | shape | relative energy (kJ/mol) |
| --- | --- | --- |
| 1 | C1-S2-C3-C4 66°; C6-C7-S8-H20 164° | 0.00 |
| 2 | C1-S2-C3-C4 -68°; C6-C7-S8-H20 173° | 1.05 |
| 3 | C1-S2-C3-C4 -140°; C6-C7-S8-H20 -176° | 2.02 |
| 4 | C1-S2-C3-C4 180°; C6-C7-S8-H20 57° | 3.10 |
| 5 | C1-S2-C3-C4 -155°; C6-C7-S8-H20 55° | 4.07 |

Cl[C@@H]1CCC[C@H]1Cc1ccccc1

| conformer | shape | relative energy (kJ/mol) |
| --- | --- | --- |
| 1 | C5-C6-C7-C8 60°; C6-C7-C8-C9 -93° | 0.00 |
| 2 | C5-C6-C7-C8 61°; C6-C7-C8-C9 88° | 0.02 |
| 3 | C5-C6-C7-C8 -66°; C6-C7-C8-C9 -81° | 1.35 |
| 4 | C5-C6-C7-C8 -72°; C6-C7-C8-C9 -70° | 4.31 |
| 5 | C5-C6-C7-C8 62°; C6-C7-C8-C9 93° | 6.55 |

FC(F)(F)[C@@H]1CCC[C@@H]1Br

| conformer | shape | relative energy (kJ/mol) |
| --- | --- | --- |
| 1 | F1-C2-C5-C6 -71° | 0.00 |
| 2 | F1-C2-C5-C6 -55° | 8.33 |

FC(F)(F)[C@@H]1CCC[C@@H]1Cc1ccccc1

| conformer | shape | relative energy (kJ/mol) |
| --- | --- | --- |
| 1 | F1-C2-C5-C6 -54°; C8-C9-C10-C11 63°; C9-C10-C11-C12 79° | 0.00 |
| 2 | F1-C2-C5-C6 61°; C8-C9-C10-C11 168°; C9-C10-C11-C12 116° | 4.12 |
| 3 | F1-C2-C5-C6 -65°; C8-C9-C10-C11 -39°; C9-C10-C11-C12 -94° | 9.83 |
| 4 | F1-C2-C5-C6 175°; C8-C9-C10-C11 155°; C9-C10-C11-C12 125° | 11.51 |

FC(F)(F)[C@@H]1CCC[C@H]1Cc1ccccc1

| conformer | shape | relative energy (kJ/mol) |
| --- | --- | --- |
| 1 | F1-C2-C5-C6 -65°; C8-C9-C10-C11 -64°; C9-C10-C11-C12 99° | 0.00 |
| 2 | F1-C2-C5-C6 -65°; C8-C9-C10-C11 63°; C9-C10-C11-C12 93° | 1.36 |
| 3 | F1-C2-C5-C6 -60°; C8-C9-C10-C11 58°; C9-C10-C11-C12 -88° | 3.52 |
| 4 | F1-C2-C5-C6 56°; C8-C9-C10-C11 -176°; C9-C10-C11-C12 74° | 4.25 |
| 5 | F1-C2-C5-C6 67°; C8-C9-C10-C11 -62°; C9-C10-C11-C12 -77° | 5.04 |

FC(F)(F)[C@@H]1CCC[C@@H]1S

| conformer | shape | relative energy (kJ/mol) |
| --- | --- | --- |
| 1 | F1-C2-C5-C6 51°; C8-C9-S10-H19 -175° | 0.00 |
| 2 | F1-C2-C5-C6 68°; C8-C9-S10-H19 -62° | 4.05 |
| 3 | F1-C2-C5-C6 -71°; C8-C9-S10-H19 -59° | 4.57 |
| 4 | F1-C2-C5-C6 64°; C8-C9-S10-H19 -60° | 5.04 |